**Calculated bond strengths (isolated molecules, 298.15 K, some bonds left out, from a machine-learned potential, ±2 kJ/mol)**

CC(=O)COC(=O)C(N)C1CC1

bond: radicals formed; bond dissociation enthalpy (kJ/mol)
- C-N: CC(=O)COC(=O)[CH]C1CC1 + amino radical, [NH2]; 322
- C-H: CC(=O)COC(=O)[C](N)C1CC1 + hydrogen atom, [H]; 327
- C-C: CC(=O)COC(=O)[CH]N + [CH]1CC1; 332
- C-C: acetyl radical, C[C]=O + [CH2]OC(=O)C(N)C1CC1; 343
- C-C: methyl radical, [CH3] + NC(C(=O)OC[C]=O)C1CC1; 358
- C-C: CC(=O)CO[C]=O + N[CH]C1CC1; 365
- C-H: CC(=O)[CH]OC(=O)C(N)C1CC1 + hydrogen atom, [H]; 377
- C-H: [CH2]C(=O)COC(=O)C(N)C1CC1 + hydrogen atom, [H]; 405
- C-O: CC(=O)C[O] + NC([C]=O)C1CC1; 414
- N-H: CC(=O)COC(=O)C([NH])C1CC1 + hydrogen atom, [H]; 424
- C-H: CC(=O)COC(=O)C(N)[C]1CC1 + hydrogen atom, [H]; 451
- C-H: CC(=O)COC(=O)C(N)C1[CH]C1 + hydrogen atom, [H]; 455

Nc1ccncc1Br

- C-Br: Nc1[c]cncc1 + bromine atom, [Br]; 351
- N-H: [NH]c1ccncc1Br + hydrogen atom, [H]; 404
- C-H: Nc1c[c]ncc1Br + hydrogen atom, [H]; 452
- C-H: Nc1ccn[c]c1Br + hydrogen atom, [H]; 452
- C-N: amino radical, [NH2] + Brc1[c]ccnc1; 456
- C-H: Nc1[c]cncc1Br + hydrogen atom, [H]; 475

c1cnc2occc2c1

- C-H: [c]1ccc2ccoc2n1 + hydrogen atom, [H]; 456
- C-H: [c]1ccnc2occc12 + hydrogen atom, [H]; 472
- C-H: [c]1cnc2occc2c1 + hydrogen atom, [H]; 478
- C-H: [c]1cc2cccnc2o1 + hydrogen atom, [H]; 500
- C-H: [c]1coc2ncccc12 + hydrogen atom, [H]; 501